Distorted molecules, computed positions (Å) and forces (kcal/mol/Å, ±0.2). Atoms in the order of the SMILES, hydrogens last

C=C/C=C(\N)C(=O)CC(C)=O:

Energy above the relaxed shape: 12.9 kcal/mol

Positions:
C1 1.077 -3.139 1.513
C2 -0.011 -2.552 0.991
C3 0.049 -1.342 0.204
C4 -1.040 -0.672 -0.249
N5 -2.355 -1.056 -0.061
C6 -0.897 0.587 -1.018
O7 -1.882 1.263 -1.259
C8 0.476 1.047 -1.470
C9 1.214 1.770 -0.349
C10 0.659 3.106 0.059
O11 2.197 1.287 0.164
H12 2.061 -2.713 1.370
H13 0.988 -4.229 2.207
H14 -0.978 -3.012 1.153
H15 1.029 -0.939 -0.004
H16 -3.002 -0.304 -0.246
H17 -2.554 -1.558 0.786
H18 0.304 1.744 -2.289
H19 1.092 0.217 -1.806
H20 1.150 3.451 0.963
H21 0.831 3.821 -0.747
H22 -0.420 3.045 0.201

Forces:
C1 -7.7 -74.1 47.1
C2 -1.4 -5.1 3.0
C3 0.8 0.3 -0.2
C4 0.4 -0.2 0.1
N5 -0.6 0.2 0.2
C6 0.0 0.0 0.3
O7 -0.2 0.0 -0.1
C8 0.6 -0.6 -0.3
C9 0.4 0.5 0.4
C10 -0.4 0.2 -0.2
O11 -0.3 -0.3 -0.2
H12 1.1 -3.5 2.4
H13 7.0 82.2 -52.4
H14 -0.2 0.2 -0.2
H15 0.3 0.3 -0.1
H16 0.3 -0.3 0.0
H17 0.0 0.0 0.0
H18 0.0 0.0 0.1
H19 -0.3 0.3 0.1
H20 0.0 -0.1 0.0
H21 0.0 -0.1 0.0
H22 0.3 0.1 0.0

COc1ccc(N(C(C)=O)C(=O)O)cc1:

Energy above the relaxed shape: 3.6 kcal/mol

Positions:
C1 -0.717 2.748 -3.312
O2 -1.404 1.611 -2.822
C3 -0.941 1.058 -1.674
C4 0.154 1.535 -0.957
C5 0.541 0.885 0.212
C6 -0.148 -0.229 0.656
N7 0.263 -0.896 1.859
C8 1.151 -1.951 1.805
C9 1.657 -2.346 0.449
O10 1.517 -2.547 2.813
C11 -0.314 -0.392 3.074
O12 -1.076 0.529 3.037
O13 0.061 -1.010 4.176
C14 -1.250 -0.696 -0.054
C15 -1.643 -0.061 -1.217
H16 -1.230 3.038 -4.222
H17 -0.753 3.569 -2.595
H18 0.426 2.485 -3.563
H19 0.702 2.403 -1.286
H20 1.380 1.256 0.784
H21 2.137 -1.504 -0.045
H22 0.833 -2.665 -0.187
H23 2.361 -3.159 0.582
H24 0.692 -1.731 3.930
H25 -1.799 -1.552 0.312
H26 -2.496 -0.403 -1.783

Forces:
C1 50.0 -15.0 -10.2
O2 2.7 2.9 -2.0
C3 0.3 -0.9 1.0
C4 -0.1 0.8 -0.7
C5 -0.6 -1.3 0.4
C6 -0.3 0.5 -0.7
N7 -0.1 0.0 0.6
C8 0.3 -0.4 0.5
C9 -0.3 0.0 -0.6
O10 -0.1 0.2 -0.3
C11 -0.2 0.3 0.5
O12 0.3 -0.4 0.0
O13 -0.3 0.3 -0.6
C14 0.6 0.0 0.4
C15 -0.3 0.8 -0.5
H16 1.6 -0.9 -1.0
H17 2.3 -0.6 0.2
H18 -56.7 13.9 12.2
H19 -0.2 -0.3 0.1
H20 0.4 0.2 0.2
H21 0.1 0.0 0.0
H22 0.1 0.2 0.1
H23 0.1 -0.1 0.2
H24 0.2 -0.2 0.0
H25 -0.1 -0.1 0.1
H26 0.1 -0.1 -0.1